Conformers, computed (gas phase, atoms numbered as in the SMILES, hydrogens last, ±0.4 kJ/mol)

**CC(C)(C)[C@H]1C[C@@H](Br)CC[C@@H]1S**

conformer,shape,relative energy (kJ/mol)
1,C1-C2-C5-C6 39°; C10-C11-S12-H31 45°; C2 on C5 equatorial; Br8 on C7 equatorial; S12 on C11 equatorial,0.0
2,C1-C2-C5-C6 37°; C10-C11-S12-H31 163°; C2 on C5 equatorial; Br8 on C7 equatorial; S12 on C11 equatorial,5.5
3,C1-C2-C5-C6 168°; C10-C11-S12-H31 -69°,11.2
4,C1-C2-C5-C6 -90°; C10-C11-S12-H31 172°; C2 on C5 axial; Br8 on C7 axial; S12 on C11 axial,15.6
5,C1-C2-C5-C6 -75°; C10-C11-S12-H31 50°,24.6

**Cc1ccccc1/N=C/Nc1n[nH]c(CO)c1/C(O)=N/O**

conformer,shape,relative energy (kJ/mol)
1,C6-C7-N8-C9 45°; N8-C9-N10-C11 -177°; C9-N10-C11-N12 1°; N13-C14-C15-O16 4°; C14-C15-O16-H34 -174°; hydrogen bond N10-H···N20 2.19 Å; hydrogen bond O19-H···O21 1.94 Å,0.0
2,C6-C7-N8-C9 47°; N8-C9-N10-C11 -177°; C9-N10-C11-N12 1°; N13-C14-C15-O16 -112°; C14-C15-O16-H34 -67°; hydrogen bond N10-H···N20 2.18 Å; hydrogen bond O19-H···O21 1.93 Å,0.0
3,C6-C7-N8-C9 -46°; N8-C9-N10-C11 178°; C9-N10-C11-N12 -3°; N13-C14-C15-O16 -15°; C14-C15-O16-H34 -83°; hydrogen bond N10-H···N20 2.18 Å; hydrogen bond O19-H···O21 1.94 Å,1.2
4,C6-C7-N8-C9 -46°; N8-C9-N10-C11 177°; C9-N10-C11-N12 -2°; N13-C14-C15-O16 -3°; C14-C15-O16-H34 176°; hydrogen bond O19-H···O21 1.93 Å,5.3

**Cc1ccccc1/N=C/Nc1n[nH]c(CO)c1/C(O)=N\O**

conformer,shape,relative energy (kJ/mol)
1,C6-C7-N8-C9 -46°; N8-C9-N10-C11 -172°; C9-N10-C11-N12 5°; N13-C14-C15-O16 17°; C14-C15-O16-H34 81°; hydrogen bond N10-H···O21 1.96 Å,0.0
2,C6-C7-N8-C9 48°; N8-C9-N10-C11 178°; C9-N10-C11-N12 -5°; N13-C14-C15-O16 -17°; C14-C15-O16-H34 169°,1.1
3,C6-C7-N8-C9 -47°; N8-C9-N10-C11 -178°; C9-N10-C11-N12 6°; N13-C14-C15-O16 134°; C14-C15-O16-H34 78°; hydrogen bond O16-H···O21 2.04 Å,2.4
4,C6-C7-N8-C9 -97°; N8-C9-N10-C11 16°; C9-N10-C11-N12 117°; N13-C14-C15-O16 76°; C14-C15-O16-H34 62°; hydrogen bond O16-H···O21 2.03 Å; hydrogen bond O19-H···N8 1.75 Å,3.9
5,C6-C7-N8-C9 -47°; N8-C9-N10-C11 170°; C9-N10-C11-N12 -145°; N13-C14-C15-O16 -139°; C14-C15-O16-H34 -78°; hydrogen bond O16-H···O21 2.11 Å,16.0

**F/N=C/C=C/C1CCC1**

conformer,shape,relative energy (kJ/mol)
1,N2-C3-C4-C5 -180°; C4-C5-C6-C7 -128°,0.0
2,N2-C3-C4-C5 180°; C4-C5-C6-C7 -131°,4.0
3,N2-C3-C4-C5 -180°; C4-C5-C6-C7 53°,7.6
4,N2-C3-C4-C5 27°; C4-C5-C6-C7 -129°,13.2
5,N2-C3-C4-C5 4°; C4-C5-C6-C7 51°,22.6

**F/N=C\C=C/C1CCC1**

conformer,shape,relative energy (kJ/mol)
1,N2-C3-C4-C5 -180°; C4-C5-C6-C7 -129°,0.0
2,N2-C3-C4-C5 180°; C4-C5-C6-C7 -80°,8.5
3,N2-C3-C4-C5 -180°; C4-C5-C6-C7 55°,12.8

**C=C[C@H](S/C=C/P(C)C)C(N)=O**

conformer,shape,relative energy (kJ/mol)
1,C1-C2-C3-S4 121°; C2-C3-S4-C5 -53°; C3-S4-C5-C6 -157°; C5-C6-P7-C8 -142°; C2-C3-C10-N11 96°,0.0
2,C1-C2-C3-S4 -108°; C2-C3-S4-C5 -69°; C3-S4-C5-C6 163°; C5-C6-P7-C8 133°; C2-C3-C10-N11 -178°,0.4
3,C1-C2-C3-S4 -109°; C2-C3-S4-C5 67°; C3-S4-C5-C6 -156°; C5-C6-P7-C8 127°; C2-C3-C10-N11 179°,1.2
4,C1-C2-C3-S4 -109°; C2-C3-S4-C5 66°; C3-S4-C5-C6 -162°; C5-C6-P7-C8 128°; C2-C3-C10-N11 -180°,1.3
5,C1-C2-C3-S4 5°; C2-C3-S4-C5 67°; C3-S4-C5-C6 -174°; C5-C6-P7-C8 127°; C2-C3-C10-N11 73°,4.9